Heats of reaction (computed, isolated molecules, 298.15 K, ±2 kJ/mol)

reaction                                                                      reaction enthalpy (kJ/mol)
CCC=CF + hydrogen chloride (Cl) ⇌ CCCC(F)Cl                                   -69
COC(C)CCN + methane (C) ⇌ CCCN + CCOC                                         22
COC(=O)CC(=O)SC + water (O) ⇌ methanol (CO) + CSC(=O)CC(=O)O                  22
C=CCN=CCCO + 1,3-butadiene (C=CC=C) ⇌ OCCC=NCC1CC=CCC1                        -170
O=C(O)C=CCl + bromine (BrBr) ⇌ O=C(O)C(Br)C(Cl)Br                             -79
N#Cc1nc[nH]n1 + water (O) ⇌ NC(=O)c1nc[nH]n1                                  -93
COC(=O)c1nnns1 + water (O) ⇌ methanol (CO) + O=C(O)c1nnns1                    21
CCC(=O)C(C)=O + hydrogen ([H][H]) ⇌ CCC(=O)C(C)O                              -78
[SiH3]C[SiH3] + chlorine (ClCl) ⇌ [SiH3]C([SiH3])Cl + hydrogen chloride (Cl)  -98
N#CCNC(=S)NCl + chlorine (ClCl) ⇌ N#CC(Cl)NC(=S)NCl + hydrogen chloride (Cl)  -102
CC(C)OC(=O)CCF + chlorine (ClCl) ⇌ CC(CCl)OC(=O)CCF + hydrogen chloride (Cl)  -113
methylcyclobutane (CC1CCC1) + hydrogen ([H][H]) ⇌ pentane (CCCCC)             -142